Proton affinities of CS(=O)(=O)CP(=O)(O)O, calculated (gas phase, 298.15 K, from a machine-learned potential, ±0.5 kcal/mol)

ion formed	atom	proton affinity (kcal/mol)
CS(=O)(=O)CP(O)(O)=[OH+]	O	203.3
CS(=O)(=[OH+])CP(=O)(O)O	O	198.0